Computed isomers of C11H10F2N4OS (isolated molecules, 298.15 K, machine-learned potential, ±3 kJ/mol)

| isomer | enthalpy above the lowest of these (kJ/mol) |
| --- | --- |
| CNc1cccc(NC(=O)c2nsc(C(F)F)n2)c1 | 0 |
| CCOc1cc(/N=N/c2ncns2)cc(C(F)F)c1 | 178 |